Geometry (calculated, isolated molecules, Å, at the energy minimum)

O=[N+]([O-])c1ccc(/C=C/c2cccc([SiH3])c2)cc1, C14H13NO2Si

31
C14H13NO2Si
H 0.8963 -1.2182 -1.1433
C 1.3545 0.1437 1.2002
C -1.1022 -0.6306 -1.6914
C -3.3529 0.0389 -2.2980
Si 2.2964 2.1883 4.7051
H 2.5804 -1.2567 0.1090
C 2.3800 1.0512 3.2297
H 3.0429 1.5952 5.8313
H 4.4687 -1.1288 1.6633
H 4.3628 0.3190 3.6508
C -2.2736 0.0969 -1.4346
H -2.3474 0.7171 -0.5535
H -0.1560 -1.9899 -3.0563
O -4.3079 -1.5555 -5.3217
H -0.6403 0.7307 0.6424
N -4.4020 -0.8211 -4.3486
C -3.2617 -0.7592 -3.4309
C 2.5131 -0.6088 0.9715
C 1.3110 0.9622 2.3329
C -1.0525 -1.4232 -2.8442
C 0.0685 -0.6006 -0.8152
H 0.4108 1.5392 2.5142
H -2.0933 -2.1031 -4.6104
C 0.1876 0.1102 0.3181
C -2.1255 -1.4957 -3.7200
O -5.3788 -0.1340 -4.0861
H 2.8917 3.5026 4.3906
H 0.8843 2.3895 5.0840
C 3.5826 -0.5385 1.8500
H -4.2572 0.5959 -2.1115
C 3.5195 0.2834 2.9727

Rotational constants (GHz): 1.333, 0.109, 0.100

COC(=O)c1cc(CCc2nnns2)cnn1, C9H9N5O2S

26
C9H9N5O2S
C 0.2324 0.9564 -0.0898
N -1.5930 -3.3568 2.9838
N -1.1913 -2.1032 3.3028
N -1.2194 0.0783 -1.7949
C -1.7871 -0.1347 0.4219
N -0.8383 -3.9987 2.1769
C -0.3541 0.6673 2.3493
C 0.8316 1.1828 -2.4844
H 0.7819 -0.2902 3.9163
H 1.5204 -0.4215 2.3222
S 0.4817 -3.0620 1.7286
H 1.1530 1.4781 0.1336
O 1.8864 1.7089 -2.2183
C -0.0674 -1.7901 2.7039
H 0.7677 1.1683 -5.6773
C 0.5728 -0.4480 2.8587
H 2.2224 0.8835 -4.6792
H -1.2832 0.6355 2.9166
C 1.2724 1.4064 -4.7490
N -2.0670 -0.3467 -0.8624
C -0.6389 0.5162 0.8843
H -2.5282 -0.5089 1.1173
O 0.3862 0.9641 -3.7131
C -0.1108 0.7110 -1.4180
H 0.1251 1.6282 2.5350
H 1.4448 2.4759 -4.6646

Rotational constants (GHz): 0.928, 0.213, 0.208

C=C(C)c1cc(S(C)(=O)=O)on1, C7H9NO3S

21
C7H9NO3S
H -0.1825 -2.4674 2.9029
H -1.9215 -0.4226 -3.0107
O -0.0902 0.1806 3.8173
O -1.1191 -0.5492 1.0221
H -2.5749 1.0954 -2.4377
N -1.4529 -0.2178 -0.2871
H 0.5640 1.9130 -3.7057
H 1.2173 -2.3085 4.0026
O 2.1631 0.1317 2.7620
C 0.5907 1.5454 -2.6904
C -0.4594 0.8997 -2.1725
C 0.6470 0.4990 0.1642
C -0.4120 0.4084 -0.7916
C 0.8352 -2.1011 3.0054
H 1.4916 -2.5161 2.2465
H -1.6394 1.0586 -3.9434
C 0.1288 -0.1093 1.2513
S 0.8199 -0.3473 2.8538
H 1.4916 1.7242 -2.1216
H 1.6229 0.9376 0.0737
C -1.7203 0.6456 -2.9411

Rotational constants (GHz): 2.202, 0.435, 0.396

O=C[C@H](S)/C=C/[SiH3], C4H8OSSi

15
C4H8OSSi
C -0.5011 -1.1749 0.0161
H -0.5401 -3.4073 -1.5848
H 0.4886 0.2981 1.9665
C 0.6591 0.8006 1.0127
H -0.5388 -1.6081 1.0129
Si -1.2131 -2.1033 -1.4235
H 0.4399 2.7471 2.0404
S 2.4823 0.9310 0.9124
H -1.0197 -1.2930 -2.6408
C 0.1583 2.2251 1.1110
H 0.1262 0.5094 -1.0887
O -0.4572 2.7792 0.2357
C 0.0705 0.0276 -0.1186
H 2.4978 1.6251 -0.2329
H -2.6527 -2.3566 -1.2185

Rotational constants (GHz): 2.752, 0.831, 0.684

COC(=O)CN(C=O)Cc1ccc(C#N)cc1, C12H12N2O3

29
C12H12N2O3
C 4.5241 1.0661 0.0190
O 3.4424 0.1910 0.3684
C -2.6913 1.7018 1.1108
O 1.4846 -3.0361 -1.8662
H 5.1690 1.0918 0.8888
C -3.2378 0.6295 1.8151
H 1.8942 -1.8615 0.1390
C -2.8959 -0.6814 1.4743
H 0.0095 0.8276 -1.6880
C -1.4596 0.1542 -0.2791
H -1.7371 -1.9250 0.1736
C 1.4348 -0.9107 -0.1226
H 4.1449 2.0579 -0.2109
C 0.6107 -2.2032 -1.9754
H -3.3225 -1.5056 2.0270
C -0.5121 -0.0955 -1.4286
C -1.8039 1.4571 0.0715
C 2.5235 0.0360 -0.5884
C -4.1476 0.8732 2.8972
H -1.3713 2.2884 -0.4695
H -2.9557 2.7128 1.3839
H 5.0551 0.6755 -0.8444
N 0.4476 -1.1392 -1.1421
O 2.5542 0.5819 -1.6598
H -0.1594 -2.2437 -2.7594
C -2.0114 -0.9112 0.4322
N -4.8807 1.0697 3.7719
H 0.9682 -0.4958 0.7714
H -1.0766 -0.4057 -2.3097

Rotational constants (GHz): 0.818, 0.223, 0.196

Fc1ccc(-c2cccc(Br)c2)cc1, C12H8BrF

22
C12H8BrF
H 2.2584 -3.2305 -0.7668
C 0.1686 1.8648 2.4769
C -0.7388 2.9509 0.5129
C -0.0468 0.6284 0.4009
F -0.5161 4.1085 2.5421
C -0.8611 -1.0176 -1.2850
H 0.7149 -0.1873 2.2354
H -1.1392 3.8420 0.0535
H -0.8484 1.7461 -1.2486
H -1.7513 -0.4215 -1.4240
C -0.3617 2.9732 1.8429
C 0.4116 -3.0077 -1.8248
C 0.3232 0.6937 1.7463
Br -2.0392 -2.7119 -3.2286
C 1.3817 -2.6149 -0.9095
C 1.2386 -1.4367 -0.1881
H 0.5137 -3.9215 -2.3903
C -0.7000 -2.1954 -1.9990
H 0.4410 1.9230 3.5201
H 2.0124 -1.1317 0.5025
C 0.1159 -0.6251 -0.3665
C -0.5775 1.7712 -0.2023

Rotational constants (GHz): 1.306, 0.202, 0.178